**Computed bonds broken and formed (gas phase, 298.15 K, bond dissociation enthalpies in kcal/mol, ±0.4 kcal/mol)**

N#CC=CCN + S (hydrogen sulfide) -> NCS + C=CC#N (acrylonitrile): ΔH 5.9 kcal/mol
  broken: C-C in N#CC=CCN 97.5, S-H in S (hydrogen sulfide) 90.9
  formed: C-S in NCS 69.1, C-H in C=CC#N (acrylonitrile) 113.4